# Bond dissociation enthalpies (computed, gas phase, 298.15 K, ±2 kJ/mol)

## CSc1c[nH]c2cc(NC(C)=O)ccc12

bond: radicals formed, bond dissociation enthalpy (kJ/mol)
C-S: [CH3] + CC(=O)Nc1ccc2c([S])c[nH]c2c1, 256
C-N: CSc1c[nH]c2cc([NH])ccc12 + C[C]=O, 341
N-H: CSC1=C[N]c2cc(NC(C)=O)ccc21 + [H], 358
C-C: CSc1c[nH]c2cc(N[C]=O)ccc12 + [CH3], 368
N-H: CSc1c[nH]c2cc([N]C(C)=O)ccc12 + [H], 393
C-S: C[S] + CC(=O)Nc1ccc2[c]c[nH]c2c1, 394
C-H: [CH2]Sc1c[nH]c2cc(NC(C)=O)ccc12 + [H], 394
C-H: [CH2]C(=O)Nc1ccc2c(SC)c[nH]c2c1 + [H], 409
C-N: CSc1c[nH]c2c[c]ccc12 + CC([NH])=O, 463
C-H: CSc1c[nH]c2cc(NC(C)=O)[c]cc12 + [H], 474
C-H: CSc1c[nH]c2cc(NC(C)=O)c[c]c12 + [H], 476
C-H: CSc1c[nH]c2[c]c(NC(C)=O)ccc12 + [H], 477
C-H: CSc1[c][nH]c2cc(NC(C)=O)ccc12 + [H], 494

## CC(C)C(O)CC(=O)CCC(=O)O

C-C: [CH2]C(=O)CC(O)C(C)C + [CH2]C(=O)O, 344
C-C: CC(C)[CH]O + [CH2]C(=O)CCC(=O)O, 350
C-C: C[CH]C + O=C(O)CCC(=O)C[CH]O, 353
C-C: CC(C)C(O)C[C]=O + [CH2]CC(=O)O, 363
C-C: [CH2]C(O)C(C)C + O=[C]CCC(=O)O, 368
C-C: [CH3] + C[CH]C(O)CC(=O)CCC(=O)O, 372
C-H: CC(C)[C](O)CC(=O)CCC(=O)O + [H], 395
C-H: CC(C)C(O)[CH]C(=O)CCC(=O)O + [H], 395
C-C: [CH2]CC(=O)CC(O)C(C)C + O=[C]O, 396
C-H: CC(C)C(O)CC(=O)[CH]CC(=O)O + [H], 399
C-H: CC(C)C(O)CC(=O)C[CH]C(=O)O + [H], 404
C-O: CC(C)[CH]CC(=O)CCC(=O)O + [OH], 410
C-H: C[C](C)C(O)CC(=O)CCC(=O)O + [H], 411
C-H: [CH2]C(C)C(O)CC(=O)CCC(=O)O + [H], 425
O-H: CC(C)C([O])CC(=O)CCC(=O)O + [H], 451
C-O: CC(C)C(O)CC(=O)CC[C]=O + [OH], 462
O-H: CC(C)C(O)CC(=O)CCC([O])=O + [H], 464

## FC(F)(F)c1ccc(Cc2ccccc2)cn1

C-H: FC(F)(F)c1ccc([CH]c2ccccc2)cn1 + [H], 349
C-C: [CH2]c1ccc(C(F)(F)F)nc1 + [c]1ccccc1, 380
C-C: FC(F)(F)c1cc[c]cn1 + [CH2]c1ccccc1, 386
C-C: F[C](F)F + [c]1ccc(Cc2ccccc2)cn1, 438
C-H: FC(F)(F)c1ccc(Cc2ccccc2)[c]n1 + [H], 452
C-H: FC(F)(F)c1ccc(Cc2c[c]ccc2)cn1 + [H], 472
C-H: FC(F)(F)c1ccc(Cc2[c]cccc2)cn1 + [H], 472
C-H: FC(F)(F)c1c[c]c(Cc2ccccc2)cn1 + [H], 473
C-H: FC(F)(F)c1ccc(Cc2cc[c]cc2)cn1 + [H], 473
C-H: FC(F)(F)c1[c]cc(Cc2ccccc2)cn1 + [H], 477
C-F: [F] + F[C](F)c1ccc(Cc2ccccc2)cn1, 498

## CC(=O)OC1CCC(OC(C)=O)CC1

C-O: CC([O])=O + CC(=O)OC1CC[CH]CC1, 380
C-C: [CH3] + CC(=O)OC1CCC(O[C]=O)CC1, 393
C-H: [CH2]C(=O)OC1CCC(OC(C)=O)CC1 + [H], 412
C-H: CC(=O)O[C]1CCC(OC(C)=O)CC1 + [H], 417
C-H: CC(=O)OC1[CH]CC(OC(C)=O)CC1 + [H], 420
C-O: C[C]=O + CC(=O)OC1CCC([O])CC1, 422

## NC(=O)C1CCCC1O

C-C: N[C]=O + OC1[CH]CCC1, 365
C-H: NC(=O)[C]1CCCC1O + [H], 381
C-H: NC(=O)C1CCC[C]1O + [H], 395
C-O: NC(=O)C1[CH]CCC1 + [OH], 401
C-H: NC(=O)C1C[CH]CC1O + [H], 406
C-H: NC(=O)C1[CH]CCC1O + [H], 407
C-H: NC(=O)C1CC[CH]C1O + [H], 413
C-N: [NH2] + O=[C]C1CCCC1O, 420
O-H: NC(=O)C1CCCC1[O] + [H], 445
N-H: [NH]C(=O)C1CCCC1O + [H], 474

## NCc1cnc([N+](=O)[O-])cn1

C-N: NCc1cn[c]cn1 + O=[N+][O-], 272
C-H: N[CH]c1cnc([N+](=O)[O-])cn1 + [H], 302
C-N: [NH2] + [CH2]c1cnc([N+](=O)[O-])cn1, 310
C-C: [CH2]N + O=[N+]([O-])c1cn[c]cn1, 396
N-H: [NH]Cc1cnc([N+](=O)[O-])cn1 + [H], 418
C-H: NCc1[c]nc([N+](=O)[O-])cn1 + [H], 455
C-H: NCc1cnc([N+](=O)[O-])[c]n1 + [H], 457

## CN(CO)C(=O)C[N+](=O)[O-]

C-N: [CH2]C(=O)N(C)CO + O=[N+][O-], 224
C-C: CN([C]=O)CO + [CH2][N+](=O)[O-], 347
C-N: [CH3] + O=C(C[N+](=O)[O-])[N]CO, 382
C-O: [CH2]N(C)C(=O)C[N+](=O)[O-] + [OH], 386
C-N: C[N]C(=O)C[N+](=O)[O-] + [CH2]O, 387
C-H: CN([CH]O)C(=O)C[N+](=O)[O-] + [H], 392
C-N: C[N]CO + O=[C]C[N+](=O)[O-], 393
C-H: [CH2]N(CO)C(=O)C[N+](=O)[O-] + [H], 395
C-H: CN(CO)C(=O)[CH][N+](=O)[O-] + [H], 411
O-H: CN(C[O])C(=O)C[N+](=O)[O-] + [H], 453

## c1ccc(Cc2ccccn2)cc1

C-H: [CH](c1ccccc1)c1ccccn1 + [H], 352
C-C: [CH2]c1ccccc1 + [c]1ccccn1, 365
C-C: [c]1ccccc1 + [CH2]c1ccccn1, 384
C-H: [c]1cccc(Cc2ccccc2)n1 + [H], 448
C-H: [c]1ccnc(Cc2ccccc2)c1 + [H], 468
C-H: [c]1cccc(Cc2ccccn2)c1 + [H], 470
C-H: [c]1ccccc1Cc1ccccn1 + [H], 471
C-H: [c]1ccc(Cc2ccccn2)cc1 + [H], 472
C-H: [c]1cccnc1Cc1ccccc1 + [H], 472
C-H: [c]1ccc(Cc2ccccc2)nc1 + [H], 475